Computed conformers (gas phase, atoms numbered as in the SMILES, hydrogens last, from a machine-learned potential, ±0.1 kcal/mol)

**CS(=O)(=O)[C@@H](O)CC(=O)CC#N**

{"conformer": "1", "shape": "C1-S2-C5-O6 44°; S2-C5-O6-H17 90°; S2-C5-C7-C8 -73°; C5-C7-C8-O9 -49°; C7-C8-C10-C11 47°; hydrogen bond O6-H···O9 1.87 Å", "relative_energy_kcal_per_mol": 0.00}
{"conformer": "2", "shape": "C1-S2-C5-O6 44°; S2-C5-O6-H17 91°; S2-C5-C7-C8 -74°; C5-C7-C8-O9 -51°; C7-C8-C10-C11 171°; hydrogen bond O6-H···O9 1.87 Å", "relative_energy_kcal_per_mol": 0.99}
{"conformer": "3", "shape": "C1-S2-C5-O6 133°; S2-C5-O6-H17 -24°; S2-C5-C7-C8 63°; C5-C7-C8-O9 32°; C7-C8-C10-C11 -171°; hydrogen bond O6-H···O4 2.02 Å", "relative_energy_kcal_per_mol": 3.13}
{"conformer": "4", "shape": "C1-S2-C5-O6 68°; S2-C5-O6-H17 52°; S2-C5-C7-C8 -168°; C5-C7-C8-O9 129°; C7-C8-C10-C11 -36°", "relative_energy_kcal_per_mol": 3.14}

**NCNC(=O)NC(F)F**

{"conformer": "1", "shape": "H10-N1-C2-N3 66°; N1-C2-N3-C4 72°; C2-N3-C4-O5 157°; N3-C4-N6-C7 -174°; C4-N6-C7-F8 104°; hydrogen bond N6-H···N1 2.07 Å", "relative_energy_kcal_per_mol": 0.00}
{"conformer": "2", "shape": "H10-N1-C2-N3 58°; N1-C2-N3-C4 66°; C2-N3-C4-O5 7°; N3-C4-N6-C7 -171°; C4-N6-C7-F8 -145°", "relative_energy_kcal_per_mol": 0.46}
{"conformer": "3", "shape": "H10-N1-C2-N3 -161°; N1-C2-N3-C4 -170°; C2-N3-C4-O5 8°; N3-C4-N6-C7 -170°; C4-N6-C7-F8 -144°", "relative_energy_kcal_per_mol": 2.42}
{"conformer": "4", "shape": "H10-N1-C2-N3 -59°; N1-C2-N3-C4 64°; C2-N3-C4-O5 -157°; N3-C4-N6-C7 170°; C4-N6-C7-F8 146°", "relative_energy_kcal_per_mol": 2.62}

**FC(F)(F)c1ccc(/C=C/C=N/C2CC2)cc1**

{"conformer": "1", "shape": "F1-C2-C5-C6 49°; C7-C8-C9-C10 -176°; C9-C10-C11-N12 -180°; C11-N12-C13-C14 146°", "relative_energy_kcal_per_mol": 0.00}
{"conformer": "2", "shape": "F1-C2-C5-C6 -45°; C7-C8-C9-C10 173°; C9-C10-C11-N12 -2°; C11-N12-C13-C14 -145°", "relative_energy_kcal_per_mol": 2.58}
{"conformer": "3", "shape": "F1-C2-C5-C6 88°; C7-C8-C9-C10 168°; C9-C10-C11-N12 179°; C11-N12-C13-C14 -98°", "relative_energy_kcal_per_mol": 3.40}

**FC(F)(F)c1ccc(/C=C/C=N\C2CC2)cc1**

{"conformer": "1", "shape": "F1-C2-C5-C6 50°; C7-C8-C9-C10 -2°; C9-C10-C11-N12 179°; C11-N12-C13-C14 147°", "relative_energy_kcal_per_mol": 0.00}
{"conformer": "2", "shape": "F1-C2-C5-C6 71°; C7-C8-C9-C10 8°; C9-C10-C11-N12 -180°; C11-N12-C13-C14 -149°", "relative_energy_kcal_per_mol": 0.02}
{"conformer": "3", "shape": "F1-C2-C5-C6 88°; C7-C8-C9-C10 11°; C9-C10-C11-N12 -180°; C11-N12-C13-C14 146°", "relative_energy_kcal_per_mol": 0.04}